**Geometry (computed, isolated molecules, Å, at the energy minimum)**

15
C3H5N5O2
O 3.1475 -0.0335 -1.0739
H -2.5458 1.1281 -0.8381
C -0.8752 0.7623 0.4442
N -0.1084 -1.2082 1.6329
H -0.3502 1.6849 0.2224
N 0.1311 -0.2680 0.7095
O 1.2843 1.0375 -1.4333
H -2.3000 -0.5791 -0.4543
C -1.7946 0.3551 -0.6897
N 1.9803 0.2072 -0.8566
H -1.2342 0.2389 -1.6140
C 1.3300 -0.5575 0.1846
H -1.4151 0.8682 1.3808
N 1.8386 -1.6248 0.7429
N 0.9116 -2.0112 1.6426
SMILES: CCn1nnnc1[N+](=O)[O-]